Bonds broken and formed (computed, gas phase, 298.15 K, bond dissociation enthalpies in kJ/mol, from a machine-learned potential, ±2 kJ/mol)

C1Cc2nn[nH]c2CN1 + ClCl → Cl + ClC1Cc2nn[nH]c2CN1: ΔH -127.2 kJ/mol
  broken: H-C in C1Cc2nn[nH]c2CN1 390.5, Cl-Cl in ClCl 242.0
  formed: H-Cl in Cl 431.1, C-Cl in ClC1Cc2nn[nH]c2CN1 328.6